**Computed enthalpies of isomers of C4H6BrF3N2O2 (isolated molecules, 298.15 K, machine-learned potential, ±0.5 kcal/mol)**

| isomer | ΔH relative to the lowest isomer listed (kcal/mol) |
| --- | --- |
| N[C@@H](OC(F)(F)F)C(=O)NCBr | 0.6 |
| N[C@@H](Br)C(=O)NCOC(F)(F)F | 0.0 |